Computed bond lengths and angles (isolated molecules, atoms numbered as in the SMILES, hydrogens last)

COC(=O)N1C[C@@H]1c1ccco1

bond: length (Å)
C1-O2: 1.431
O2-C3: 1.338
C3=O4: 1.204
C3-N5: 1.392
N5-C6: 1.448
C6-C7: 1.499
C7-C8: 1.468
C8:C9: 1.355
C9:C10: 1.433
C10:C11: 1.354
C11:O12: 1.362
C7-N5: 1.452
O12:C8: 1.361

angle: value (degrees)
C1-O2-C3: 114.0
O2-C3-O4: 124.9
O2-C3-N5: 110.0
O4-C3-N5: 125.0
C3-N5-C6: 118.5
C3-N5-C7: 119.3
C6-N5-C7: 62.3
N5-C6-C7: 59.0
C6-C7-C8: 121.9
C6-C7-N5: 58.7
C8-C7-N5: 115.5
C7-C8-C9: 133.0
C7-C8-O12: 116.2
C9-C8-O12: 110.7

CO[C@@H]1C[N@@]1C(F)(F)F

bond: length (Å)
C1-O2: 1.422
O2-C3: 1.367
C3-C4: 1.468
C4-N5: 1.475
N5-C6: 1.404
C6-F7: 1.330
C6-F8: 1.351
C6-F9: 1.332
N5-C3: 1.464

angle: value (degrees)
C1-O2-C3: 111.4
O2-C3-C4: 118.9
O2-C3-N5: 115.9
C4-C3-N5: 60.4
C3-C4-N5: 59.6
C4-N5-C6: 117.3
C4-N5-C3: 60.0
C6-N5-C3: 117.0
N5-C6-F7: 110.4
N5-C6-F8: 114.9
N5-C6-F9: 109.8
F7-C6-F8: 106.5
F7-C6-F9: 108.5
F8-C6-F9: 106.5

CO[C@@H]1C[N@]1C(F)(F)F

bond: length (Å)
C1-O2: 1.423
O2-C3: 1.369
C3-C4: 1.470
C4-N5: 1.473
N5-C6: 1.404
C6-F7: 1.333
C6-F8: 1.336
C6-F9: 1.342
N5-C3: 1.471

angle: value (degrees)
C1-O2-C3: 112.7
O2-C3-C4: 117.0
O2-C3-N5: 121.9
C4-C3-N5: 60.1
C3-C4-N5: 60.0
C4-N5-C6: 118.0
C4-N5-C3: 59.9
C6-N5-C3: 120.9
N5-C6-F7: 109.5
N5-C6-F8: 109.7
N5-C6-F9: 116.2
F7-C6-F8: 108.0
F7-C6-F9: 106.2
F8-C6-F9: 106.9

CO[C@@H]1C[N@@]1CC(=O)O

bond: length (Å)
C1-O2: 1.421
O2-C3: 1.369
C3-C4: 1.468
C4-N5: 1.471
N5-C6: 1.455
C6-C7: 1.521
C7=O8: 1.198
C7-O9: 1.340
N5-C3: 1.462

angle: value (degrees)
C1-O2-C3: 111.8
O2-C3-C4: 118.4
O2-C3-N5: 117.4
C4-C3-N5: 60.3
C3-C4-N5: 59.7
C4-N5-C6: 115.9
C4-N5-C3: 60.0
C6-N5-C3: 116.0
N5-C6-C7: 110.2
C6-C7-O8: 123.1
C6-C7-O9: 114.1
O8-C7-O9: 122.8